Computed electron affinities of radicals (isolated molecules, 298.15 K, from a machine-learned potential, ±2 kJ/mol)

radical: anion | electron affinity (kJ/mol)
[CH2]C(=O)NCC=NCOC: [CH2-]C(=O)NCC=NCOC | 160.3
[CH2]S(=O)(=O)CC=NCOC: [CH2-]S(=O)(=O)CC=NCOC | 235.0
COCN=C[CH]S(C)(=O)=O: COCN=C[CH-]S(C)(=O)=O | 267.8
COCN=CC[N]C(C)=O: COCN=CC[N-]C(C)=O | 279.6